**Proton affinities of COc1cccc(C(C)C)c1 (calculated, isolated molecules, 298.15 K, from a machine-learned potential, ±2 kJ/mol)**

ion formed: atom; proton affinity (kJ/mol)
- C[OH+]c1cccc(C(C)C)c1: O; 796